Calculated heats of reaction (gas phase, 298.15 K, from a machine-learned potential, ±3 kJ/mol)

| reaction | type | reaction enthalpy (kJ/mol) |
| --- | --- | --- |
| CNC1CC1NC(C)=O + methane, C = ethane, CC + CNC1CC1NC=O | exchange of groups with methane | 36.7 |
| CNC1CC1NC(C)=O + hydrogen, [H][H] = CNCCCNC(C)=O | opening of the three-membered ring with hydrogen | -149.1 |
| CNC1CC1NC(C)=O + water, O = acetic acid, CC(=O)O + CNC1CC1N | hydrolysis of the C(=O)-N bond | 21.2 |
| CNC1CC1NC(C)=O + chlorine, ClCl = CNC1(Cl)CC1NC(C)=O + hydrogen chloride, Cl | chlorination of a saturated carbon | -134.7 |
| CNC1CC1NC(C)=O + chlorine, ClCl = CC(=O)NC1CC1NCCl + hydrogen chloride, Cl | chlorination of a saturated carbon | -142.6 |
| CNC1CC1NC(C)=O + hydrogen, [H][H] = CNCC(C)NC(C)=O | opening of the three-membered ring with hydrogen | -158.5 |
| CNC1CCC(S)CO1 + chlorine, ClCl = CNC1CCC(S)(Cl)CO1 + hydrogen chloride, Cl | chlorination of a saturated carbon | -122.5 |
| CNC1CCC(S)CO1 + chlorine, ClCl = CNC1CCC(S)C(Cl)O1 + hydrogen chloride, Cl | chlorination of a saturated carbon | -133.3 |
| CNC1CCC(S)CS1 + hydrogen peroxide, OO = CNC1CCC(S)CS1=O + water, O | oxidation of the sulfur atom with hydrogen peroxide | -219.1 |
| CNC1CCC(S)CS1 + chlorine, ClCl = CNC1CCC(S)C(Cl)S1 + hydrogen chloride, Cl | chlorination of a saturated carbon | -111.6 |
| CNC1CCC(S)CS1 + chlorine, ClCl = CNC1SCC(S)CC1Cl + hydrogen chloride, Cl | chlorination of a saturated carbon | -126.6 |
| CNC1CCCC(C)C1 + chlorine, ClCl = CNC1CCCC(C)(Cl)C1 + hydrogen chloride, Cl | chlorination of a saturated carbon | -141.8 |
| CNC1CCCC(C)C1 + chlorine, ClCl = CNC1CCCC(C)C1Cl + hydrogen chloride, Cl | chlorination of a saturated carbon | -136.2 |
| CNC1CCCC1 + chlorine, ClCl = CNC1CCCC1Cl + hydrogen chloride, Cl | chlorination of a saturated carbon | -134.7 |
| CNC1CCCC1 + chlorine, ClCl = CNC1(Cl)CCCC1 + hydrogen chloride, Cl | chlorination of a saturated carbon | -161.4 |
| CNC1CCCCC1 + chlorine, ClCl = CNC1CCC(Cl)CC1 + hydrogen chloride, Cl | chlorination of a saturated carbon | -135.6 |
| CNC1CCCCC1 + chlorine, ClCl = ClCNC1CCCCC1 + hydrogen chloride, Cl | chlorination of a saturated carbon | -143.2 |